Conformers, computed (isolated molecules, atoms numbered as in the SMILES, hydrogens last, ±0.4 kJ/mol):

**N#Cc1ccccc1O**

conformer: shape, relative energy (kJ/mol)
- 1: C7-C8-O9-H14 -180°, 0.00
- 2: C7-C8-O9-H14 0°, 10.48

**NC(=O)c1ccccc1C1CC1**

- 1: H13-N1-C2-O3 -164°; N1-C2-C4-C5 43°; C8-C9-C10-C11 35°, 0.00
- 2: H13-N1-C2-O3 -11°; N1-C2-C4-C5 133°; C8-C9-C10-C11 124°, 4.46
- 3: H13-N1-C2-O3 -174°; N1-C2-C4-C5 61°; C8-C9-C10-C11 -155°, 9.90

**NC(=O)c1ccccc1C=O**

- 1: H12-N1-C2-O3 170°; N1-C2-C4-C5 -163°; C8-C9-C10-O11 170°; hydrogen bond N1-H···O11 1.75 Å, 0.00
- 2: H12-N1-C2-O3 164°; N1-C2-C4-C5 -42°; C8-C9-C10-O11 -9°, 0.06
- 3: H12-N1-C2-O3 163°; N1-C2-C4-C5 130°; C8-C9-C10-O11 -15°, 4.50

**NC(=O)c1ccccc1CO**

- 1: H12-N1-C2-O3 -6°; N1-C2-C4-C5 37°; C8-C9-C10-O11 102°; C9-C10-O11-H20 69°; hydrogen bond O11-H···O3 1.94 Å, 0.00
- 2: H12-N1-C2-O3 -3°; N1-C2-C4-C5 -149°; C8-C9-C10-O11 103°; C9-C10-O11-H20 -54°; hydrogen bond N1-H···O11 1.94 Å, 5.10
- 3: H12-N1-C2-O3 -5°; N1-C2-C4-C5 -147°; C8-C9-C10-O11 99°; C9-C10-O11-H20 -174°; hydrogen bond N1-H···O11 1.99 Å, 10.86
- 4: H12-N1-C2-O3 161°; N1-C2-C4-C5 -32°; C8-C9-C10-O11 13°; C9-C10-O11-H20 -174°, 14.81

**NCc1ccccc1C(=O)O**

- 1: H12-N1-C2-C3 -59°; N1-C2-C3-C4 109°; C7-C8-C9-O10 30°; C8-C9-O11-H20 2°; hydrogen bond O11-H···N1 1.73 Å, 0.00
- 2: H12-N1-C2-C3 -51°; N1-C2-C3-C4 100°; C7-C8-C9-O10 -162°; C8-C9-O11-H20 -178°; hydrogen bond N1-H···O10 2.25 Å, 4.85
- 3: H12-N1-C2-C3 -169°; N1-C2-C3-C4 7°; C7-C8-C9-O10 168°; C8-C9-O11-H20 178°, 9.56
- 4: H12-N1-C2-C3 63°; N1-C2-C3-C4 96°; C7-C8-C9-O10 18°; C8-C9-O11-H20 180°, 11.62
- 5: H12-N1-C2-C3 60°; N1-C2-C3-C4 0°; C7-C8-C9-O10 -180°; C8-C9-O11-H20 180°, 12.64

**NCc1ccccc1Cc1ccccc1**

- 1: H16-N1-C2-C3 62°; N1-C2-C3-C4 -110°; C7-C8-C9-C10 -109°; C8-C9-C10-C11 -141°, 0.00
- 2: H16-N1-C2-C3 -61°; N1-C2-C3-C4 108°; C7-C8-C9-C10 105°; C8-C9-C10-C11 152°, 0.14
- 3: H16-N1-C2-C3 179°; N1-C2-C3-C4 -74°; C7-C8-C9-C10 114°; C8-C9-C10-C11 134°, 1.04
- 4: H16-N1-C2-C3 -174°; N1-C2-C3-C4 9°; C7-C8-C9-C10 -103°; C8-C9-C10-C11 38°, 3.70
- 5: H16-N1-C2-C3 -57°; N1-C2-C3-C4 110°; C7-C8-C9-C10 64°; C8-C9-C10-C11 60°, 6.10